**Enthalpies of isomers, calculated (gas phase, 298.15 K)**

**C10H15OP (±0.02 eV)**

isomer: ΔH relative to the lowest isomer listed (eV)
CP(C)[C@H](O)Cc1ccccc1: 0.000
CCOc1cccc(P(C)C)c1: 0.217

**C11H10N4S (±0.011 eV)**

CSc1cnc(/N=C/c2ccccc2)nn1: 0.000
CSc1cnc(/N=C\c2ccccc2)nn1: 0.233

**C11H12N2O4S2 (±0.013 eV)**

CO/C=C\c1cnc(OCS)c(S(=O)(=O)CC#N)c1: 0.000
CO/C=C/c1cnc(OCS)c(S(=O)(=O)CC#N)c1: 0.015

**C9H14BN3O5 (±0.03 eV)**

NC(=O)c1nc(B(O)O)c(CO[C@H]2CCNC2)o1: 0.000
ON[C@H]1CCCO[C@@H]1Oc1cnnc(B(O)O)c1: 2.579

**C7H10N2O3 (±0.02 eV)**

CC(=O)NCC(=C=O)NC(C)=O: 0.000
CC(=O)Oc1nc(N(C)C)co1: 0.513

**C5H5F3N2 (±0.009 eV)**

C/N=C(\CC#N)C(F)(F)F: 0.000
C/N=C(/CC#N)C(F)(F)F: 0.060